# Conformers of C=CC[C@H]1CC[C@H](c2ccc(F)cc2)C1, computed (isolated molecules, atoms numbered as in the SMILES, hydrogens last, from a machine-learned potential, ±0.004 eV)

conformer: shape, energy above the lowest (eV)
1: C1-C2-C3-C4 118°; C2-C3-C4-C5 179°; C6-C7-C8-C9 -69°, 0.000
2: C1-C2-C3-C4 -118°; C2-C3-C4-C5 65°; C6-C7-C8-C9 -67°, 0.000
3: C1-C2-C3-C4 -116°; C2-C3-C4-C5 179°; C6-C7-C8-C9 -69°, 0.006
4: C1-C2-C3-C4 116°; C2-C3-C4-C5 64°; C6-C7-C8-C9 111°, 0.009
5: C1-C2-C3-C4 -119°; C2-C3-C4-C5 63°; C6-C7-C8-C9 -170°, 0.030